Calculated vibrations of CC(C)(C)CC(=O)C[C@H](O)S, C8H16O2S (isolated molecules, harmonic):

Vibrational wavenumbers, cm⁻¹: 25, 38, 106, 117, 131, 216, 226, 257, 260, 264, 283, 322, 333, 337, 382, 396, 400, 435, 471, 526, 582, 635, 733, 768, 808, 880, 896, 944, 954, 955, 964, 974, 1006, 1051, 1066, 1090, 1113, 1174, 1242, 1250, 1283, 1295, 1313, 1327, 1373, 1401, 1402, 1410, 1429, 1440, 1446, 1457, 1486, 1493, 1499, 1511, 1517, 1530, 1752, 2707, 3002, 3022, 3026, 3028, 3032, 3041, 3091, 3095, 3098, 3099, 3101, 3107, 3133, 3141, 3750
Zero-point energy: 145.0 kcal/mol
Entropy at 298.15 K (vibrations below 60 cm^-1 counted as 60): 474.8 J/(mol K)
Rotational constants (GHz): 1.924, 0.440, 0.422